# Computed tautomeric equilibria (gas phase, 298.15 K, ±0.018 eV)

| tautomer A | tautomer B | ΔH (A to B) (eV) | ΔG (A to B) (eV) |
| --- | --- | --- | --- |
| CC(CS(C)(=O)=O)C(=N)O | CC(CS(C)(=O)=O)C(N)=O | -0.571 | -0.577 |
| CC(CS(C)(=O)=O)=C(N)O | CC(CS(C)(=O)=O)C(N)=O | -0.774 | -0.783 |
| CC(C=[N+]([O-])O)C(C)(C)C | CC(C[N+](=O)[O-])C(C)(C)C | -0.462 | -0.464 |
| CC(C=[N+]([O-])O)C(=N)O | CC(C[N+](=O)[O-])C(N)=O | -0.973 | -1.014 |
| CC(C=[N+]([O-])O)=C(N)O | CC(C[N+](=O)[O-])C(N)=O | -0.985 | -1.009 |
| CC(C[N+](=O)[O-])=C(N)O | CC(C[N+](=O)[O-])C(N)=O | -0.825 | -0.835 |
| CC(C[N+](=O)[O-])C(=N)O | CC(C[N+](=O)[O-])C(N)=O | -0.573 | -0.569 |
| CC(C=[N+]([O-])O)C1CC1 | CC(C[N+](=O)[O-])C1CC1 | -0.566 | -0.550 |
| CC(C=[N+]([O-])O)c1ccccc1 | CC(C[N+](=O)[O-])c1ccccc1 | -0.547 | -0.551 |
| CC(Cc1ccccc1)=C(O)N=[N+]=[N-] | CC(Cc1ccccc1)C(=O)N=[N+]=[N-] | -0.835 | -0.820 |
| CC(Cc1ccccc1)C(=N)O | CC(Cc1ccccc1)C(N)=O | -0.535 | -0.565 |
| CC(Cc1ccccc1)=C(N)O | CC(Cc1ccccc1)C(N)=O | -1.056 | -1.053 |
| CC(N)C=C(N)O | CC(N)CC(N)=O | -0.997 | -0.991 |
| CC(N)CC(=N)O | CC(N)CC(N)=O | -0.469 | -0.494 |
| CC(N)C=[N+]([O-])O | CC(N)C[N+](=O)[O-] | -0.519 | -0.515 |
| CC(S)C=C(O)O | CC(S)CC(=O)O | -1.034 | -1.044 |
| CC(S)C=C(N)O | CC(S)CC(N)=O | -0.975 | -1.004 |
| CC(S)CC(=N)O | CC(S)CC(N)=O | -0.527 | -0.545 |
| CCC(C)CN=C(C)O | CCC(C)CNC(C)=O | -0.577 | -0.590 |
| C=C(O)NCC(C)CC | CCC(C)CNC(C)=O | -1.081 | -1.120 |